Deprotonation enthalpies (calculated, isolated molecules, 298.15 K, ±0.02 eV)

**C=CC=C(C(=O)C(C)C)S(C)=O**

ion formed	atom	deprotonation enthalpy (eV)
C=CC=C(C(=O)[C-](C)C)S(C)=O	C	15.134
C=CC=C(C(=O)C(C)C)S([CH2-])=O	C	15.700

**O=CC1C=C1c1cccs1**

ion formed	atom	deprotonation enthalpy (eV)
O=C[C-]1C=C1c1cccs1	C	16.387

**CC(=O)c1cc2ccc(CN)cc2o1**

ion formed	atom	deprotonation enthalpy (eV)
[CH2-]C(=O)c1cc2ccc(CN)cc2o1	C	15.446
CC(=O)c1cc2ccc(C[NH-])cc2o1	N	16.571

**NC(=O)CC=CC(=O)CS**

ion formed	atom	deprotonation enthalpy (eV)
NC(=O)CC=CC(=O)C[S-]	S	14.400
NC(=O)[CH-]C=CC(=O)CS	C	14.506
NC(=O)CC=CC(=O)[CH-]S	C	14.576
[NH-]C(=O)CC=CC(=O)CS	N	15.051